Bonds broken and formed (calculated, gas phase, 298.15 K, bond dissociation enthalpies in kJ/mol, ±2 kJ/mol):

FC(F)(F)CC=CBr + hydrogen peroxide, OO -> water, O + OC(=CBr)CC(F)(F)F
Broken: H-C in FC(F)(F)CC=CBr 454.1, O-O in hydrogen peroxide, OO 209.5
Formed: H-O in water, O 496.4, C-O in OC(=CBr)CC(F)(F)F 440.6
ΔH = 663.6 - 937.0 = -273.4 kJ/mol

C#Cc1ncc(F)cn1 + water, O -> hydroxyacetylene, C#CO + Fc1cncnc1
Broken: C-C in C#Cc1ncc(F)cn1 560.5, O-H in water, O 496.4
Formed: C-O in hydroxyacetylene, C#CO 512.3, C-H in Fc1cncnc1 461.5
ΔH = 1056.9 - 973.8 = 83.1 kJ/mol

CC(O)CCC1CC1 + chlorine, ClCl -> CC(O)C(Cl)CC1CC1 + hydrogen chloride, Cl
Broken: C-H in CC(O)CCC1CC1 418.1, Cl-Cl in chlorine, ClCl 242.0
Formed: C-Cl in CC(O)C(Cl)CC1CC1 364.4, H-Cl in hydrogen chloride, Cl 431.1
ΔH = 660.1 - 795.5 = -135.4 kJ/mol

C=C(O)CCC(=O)O + chloromethane, CCl -> methane, C + C=C(O)CC(Cl)C(=O)O
Broken: H-C in C=C(O)CCC(=O)O 393.5, C-Cl in chloromethane, CCl 349.7
Formed: H-C in methane, C 438.0, C-Cl in C=C(O)CC(Cl)C(=O)O 306.8
ΔH = 743.2 - 744.8 = -1.6 kJ/mol